# Reaction enthalpies from bond strengths (calculated, gas phase, 298.15 K, bond dissociation enthalpies in kJ/mol, from a machine-learned potential, ±2 kJ/mol)

CC(=O)SCc1ccc(C#N)cc1 + Cl -> CC(=O)SCc1ccc(C#N)cc1Cl + [H][H]
Broken: C-H in CC(=O)SCc1ccc(C#N)cc1 474, Cl-H in Cl 431
Formed: C-Cl in CC(=O)SCc1ccc(C#N)cc1Cl 406, H-H in [H][H] 435
ΔH = 905 - 841 = 64 kJ/mol